Conformers of CC(=O)NCC(=N)OCc1ccccc1 (calculated, gas phase, atoms numbered as in the SMILES, hydrogens last, ±0.1 kcal/mol)

conformer	shape	relative energy (kcal/mol)
1	C1-C2-N4-C5 164°; C2-N4-C5-C6 -75°; N4-C5-C6-N7 102°; C5-C6-O8-C9 157°; C6-O8-C9-C10 -79°	0.00
2	C1-C2-N4-C5 176°; C2-N4-C5-C6 104°; N4-C5-C6-N7 -8°; C5-C6-O8-C9 178°; C6-O8-C9-C10 -178°	0.43
3	C1-C2-N4-C5 177°; C2-N4-C5-C6 -81°; N4-C5-C6-N7 76°; C5-C6-O8-C9 178°; C6-O8-C9-C10 178°	1.29
4	C1-C2-N4-C5 -180°; C2-N4-C5-C6 138°; N4-C5-C6-N7 -141°; C5-C6-O8-C9 180°; C6-O8-C9-C10 175°	1.33
5	C1-C2-N4-C5 175°; C2-N4-C5-C6 168°; N4-C5-C6-N7 -150°; C5-C6-O8-C9 179°; C6-O8-C9-C10 176°	1.43